Bonds broken and formed, computed (gas phase, 298.15 K, bond dissociation enthalpies in kJ/mol, from a machine-learned potential, ±1.9 kJ/mol)

C[Si](C)(C)CC(N)=O + water (O) -> C[Si](C)(C)CC(=O)NO + hydrogen ([H][H]); broken N-H in C[Si](C)(C)CC(N)=O 463.8, O-H in water (O) 496.4; formed N-O in C[Si](C)(C)CC(=O)NO 292.5, H-H in hydrogen ([H][H]) 435.4; ΔH 960.2 - 727.9 = 232.3 kJ/mol

NC(=O)CBr + methane (C) -> bromomethane (CBr) + acetamide (CC(N)=O); broken Br-C in NC(=O)CBr 277.2, C-H in methane (C) 438.0; formed Br-C in bromomethane (CBr) 293.5, C-H in acetamide (CC(N)=O) 412.2; ΔH 715.2 - 705.7 = 9.5 kJ/mol